# Enthalpies of homolysis of CN(C)c1coc(C(=O)O)n1 (calculated, isolated molecules, 298.15 K, ±0.02 eV)

bond	radicals formed	enthalpy of homolysis (eV)
C-H	CN(C)c1[c]oc(C(=O)O)n1 + hydrogen atom, [H]	5.017
O-H	CN(C)c1coc(C([O])=O)n1 + hydrogen atom, [H]	4.829
C-O	CN(C)c1coc([C]=O)n1 + hydroxyl radical, [OH]	4.760
C-C	CN(C)c1co[c]n1 + O=[C]O	4.705
C-N	C[N]C + O=C(O)c1n[c]co1	4.546
C-H	[CH2]N(C)c1coc(C(=O)O)n1 + hydrogen atom, [H]	4.024
C-N	methyl radical, [CH3] + C[N]c1coc(C(=O)O)n1	3.085